Geometry, calculated (isolated molecules, Å, at the energy minimum)

18
C8H9N
C -1.86 -0.98 -1.26
C 0.25 1.37 0.74
C 0.48 -0.73 -0.45
H 0.25 -1.52 0.27
N 1.20 0.38 0.18
C -0.80 -0.05 -0.92
C -1.12 0.87 0.27
H 0.32 1.40 1.82
H -0.56 0.56 -1.79
H 0.49 2.36 0.35
H -1.79 1.68 -0.00
C 3.35 -0.11 1.46
H 4.26 -0.29 1.96
H -3.53 -2.44 -1.75
C 2.33 0.12 0.85
H 1.07 -1.15 -1.26
C -2.75 -1.75 -1.51
H -1.60 0.28 1.05

Structure: C#C[C@H]1CCN(C#C)C1

19
C7H9NO2
H 1.01 -4.48 -1.06
H 0.33 -1.19 1.49
H 2.45 -0.27 0.69
C 0.44 -1.10 0.41
H 0.99 1.50 1.48
H -1.72 -0.71 0.35
C 0.84 -3.52 -0.64
H 1.80 -0.15 -0.95
H -3.15 2.37 -0.45
O -2.61 1.57 -0.39
C 0.66 -2.43 -0.15
O -1.12 3.18 0.15
C 0.89 1.24 0.43
C -1.38 2.01 -0.03
H 1.27 2.07 -0.16
N -0.51 1.00 0.10
H -0.91 -0.61 -1.22
C 1.55 -0.09 0.11
C -0.81 -0.41 -0.15

Structure: C#C[C@H]1CCN(C(=O)O)C1

21
C8H11NO
C 0.43 -1.51 0.67
N 0.75 -0.10 0.52
H 0.04 0.83 -1.25
C -0.26 0.64 -0.22
H 0.18 -1.73 1.71
H -1.95 -0.22 0.78
H 1.52 2.47 1.30
O 2.74 -0.32 1.55
H -0.44 -1.87 -1.28
H -3.90 0.32 -2.93
H -1.43 -2.50 0.05
H 1.28 -2.13 0.40
C -2.42 -0.06 -1.25
H 2.04 2.11 -0.34
C -0.77 -1.69 -0.26
C -1.46 -0.31 -0.19
H -0.49 1.60 0.26
C -3.20 0.14 -2.15
H 3.22 2.08 0.99
C 2.19 1.86 0.70
C 1.94 0.39 0.97

Structure: C#C[C@H]1CCN(C(C)=O)C1

19
C7H11N
C -1.39 -0.03 -0.36
H -1.15 0.09 -3.03
H 0.97 1.11 -0.23
C 1.74 0.51 3.05
H -1.54 1.06 -0.29
C -1.00 -0.60 1.01
C 1.21 -0.03 2.11
C 0.90 0.01 -0.37
C -0.27 0.38 -2.46
N -0.24 -0.34 -1.21
H -2.29 -0.47 -0.77
H 1.83 -0.34 -0.81
H -0.29 1.47 -2.31
H -1.40 -1.60 1.15
H 0.87 -1.70 0.91
H -1.34 0.03 1.82
H 2.21 0.97 3.88
C 0.56 -0.66 0.96
H 0.62 0.13 -3.05

Structure: C#C[C@H]1CCN(C)C1

18
C7H9NO
H 0.84 -0.31 1.74
H 1.55 -1.40 -1.02
H -1.61 0.14 0.68
H -0.25 3.89 2.39
C 0.87 -1.33 -0.17
C -0.99 0.23 -0.22
H 2.22 0.13 0.74
C -0.10 3.07 1.74
H 0.75 1.33 -0.82
C 0.30 0.99 0.12
H -1.58 0.71 -1.00
C -1.06 -1.83 -1.60
N -0.48 -1.05 -0.66
H -2.03 -1.44 -1.95
H 0.90 -2.28 0.36
O -0.57 -2.86 -2.04
C 0.09 2.13 1.00
C 1.16 -0.12 0.72

Structure: C#C[C@H]1CCN(C=O)C1

16
C6H8ClN
Cl 0.58 2.55 1.93
C 0.66 -1.70 -0.73
C 1.07 0.51 0.35
H -1.91 1.83 0.54
H 0.68 0.13 -1.73
H 1.11 -0.09 1.27
H 2.08 0.83 0.09
C 0.90 -2.88 -0.68
C -1.14 0.06 -0.55
C -1.15 1.06 0.61
H -1.26 0.54 1.57
C 0.36 -0.27 -0.76
H 1.11 -3.92 -0.65
H -1.56 0.51 -1.45
N 0.18 1.66 0.50
H -1.72 -0.83 -0.31

Structure: C#C[C@H]1CCN(Cl)C1